## Effects of one substituent, calculated (gas phase, 298.15 K, from a machine-learned potential, ±2 kJ/mol)

### Bond dissociation enthalpy

substituent       molecule                       product                           bond dissociation enthalpy (kJ/mol)
trifluoromethoxy  CP(C)CC(=O)C(=O)COC(F)(F)F     CP(C)C[C]=O + O=[C]COC(F)(F)F     312.5
chloromethyl      CP(C)CC(=O)C(=O)CCCl           CP(C)C[C]=O + O=[C]CCCl           309.0
cyclopropyl       CP(C)CC(=O)C(=O)CC1CC1         CP(C)C[C]=O + O=[C]CC1CC1         312.4
nitro             CP(C)CC(=O)C(=O)C[N+](=O)[O-]  CP(C)C[C]=O + O=[C]C[N+](=O)[O-]  317.3
mercapto          CP(C)CC(=O)C(=O)CS             CP(C)C[C]=O + O=[C]CS             310.7
H                 CC(=O)C(=O)CP(C)C              C[C]=O + CP(C)C[C]=O              309.3

substituent      molecule                      product                                bond dissociation enthalpy (kJ/mol)
mercapto         NC(=O)N1CCN(S)CC1             NC(=O)N1[CH]CN(S)CC1 + [H]             386.7
methoxy          CON1CCN(C(N)=O)CC1            CON1C[CH]N(C(N)=O)CC1 + [H]            385.9
trifluoromethyl  NC(=O)N1CCN(C(F)(F)F)CC1      NC(=O)N1[CH]CN(C(F)(F)F)CC1 + [H]      395.8
formyl           NC(=O)N1CCN(C=O)CC1           NC(=O)N1[CH]CN(C=O)CC1 + [H]           395.5
H                NC(=O)N1CCNCC1                NC(=O)N1[CH]CNCC1 + [H]                387.9
methylthio       CSN1CCN(C(N)=O)CC1            CSN1C[CH]N(C(N)=O)CC1 + [H]            399.7
hydroxy          NC(=O)N1CCN(O)CC1             NC(=O)N1[CH]CN(O)CC1 + [H]             390.7
acetoxy          CC(=O)ON1CCN(C(N)=O)CC1       CC(=O)ON1C[CH]N(C(N)=O)CC1 + [H]       393.5
hydroxymethyl    NC(=O)N1CCN(CO)CC1            NC(=O)N1[CH]CN(CO)CC1 + [H]            396.0
cyclopropyl      NC(=O)N1CCN(C2CC2)CC1         NC(=O)N1[CH]CN(C2CC2)CC1 + [H]         395.3
fluoro           NC(=O)N1CCN(F)CC1             NC(=O)N1[CH]CN(F)CC1 + [H]             391.3
phenyl           NC(=O)N1CCN(c2ccccc2)CC1      NC(=O)N1[CH]CN(c2ccccc2)CC1 + [H]      393.6
nitro            NC(=O)N1CCN([N+](=O)[O-])CC1  NC(=O)N1[CH]CN([N+](=O)[O-])CC1 + [H]  392.8
isopropyl        CC(C)N1CCN(C(N)=O)CC1         CC(C)N1C[CH]N(C(N)=O)CC1 + [H]         390.3
chloro           NC(=O)N1CCN(Cl)CC1            NC(=O)N1[CH]CN(Cl)CC1 + [H]            387.5
methoxycarbonyl  COC(=O)N1CCN(C(N)=O)CC1       COC(=O)N1C[CH]N(C(N)=O)CC1 + [H]       392.1
tert-butyl       CC(C)(C)N1CCN(C(N)=O)CC1      CC(C)(C)N1C[CH]N(C(N)=O)CC1 + [H]      388.8
carbamoyl        NC(=O)N1CCN(C(N)=O)CC1        NC(=O)N1[CH]CN(C(N)=O)CC1 + [H]        390.2
ethyl            CCN1CCN(C(N)=O)CC1            CCN1C[CH]N(C(N)=O)CC1 + [H]            403.6
cyano            N#CN1CCN(C(N)=O)CC1           N#CN1C[CH]N(C(N)=O)CC1 + [H]           389.8
methyl           CN1CCN(C(N)=O)CC1             CN1C[CH]N(C(N)=O)CC1 + [H]             390.4
dimethylamino    CN(C)N1CCN(C(N)=O)CC1         CN(C)N1C[CH]N(C(N)=O)CC1 + [H]         394.6
aminomethyl      NCN1CCN(C(N)=O)CC1            NCN1C[CH]N(C(N)=O)CC1 + [H]            390.3
acetyl           CC(=O)N1CCN(C(N)=O)CC1        CC(=O)N1C[CH]N(C(N)=O)CC1 + [H]        390.6
acetamido        CC(=O)NN1CCN(C(N)=O)CC1       CC(=O)NN1C[CH]N(C(N)=O)CC1 + [H]       394.4
carboxy          NC(=O)N1CCN(C(=O)O)CC1        NC(=O)N1[CH]CN(C(=O)O)CC1 + [H]        389.8
methylsulfonyl   CS(=O)(=O)N1CCN(C(N)=O)CC1    CS(=O)(=O)N1C[CH]N(C(N)=O)CC1 + [H]    392.9
bromo            NC(=O)N1CCN(Br)CC1            NC(=O)N1[CH]CN(Br)CC1 + [H]            389.9
ethynyl          C#CN1CCN(C(N)=O)CC1           C#CN1C[CH]N(C(N)=O)CC1 + [H]           388.4
benzyl           NC(=O)N1CCN(Cc2ccccc2)CC1     NC(=O)N1[CH]CN(Cc2ccccc2)CC1 + [H]     387.7
amino            NC(=O)N1CCN(N)CC1             NC(=O)N1[CH]CN(N)CC1 + [H]             396.1
vinyl            C=CN1CCN(C(N)=O)CC1           C=CN1C[CH]N(C(N)=O)CC1 + [H]           389.0

### Deprotonation enthalpy

substituent     molecule                product                    deprotonation enthalpy (kJ/mol)
fluoromethyl    C=CCNC(=O)NCF           C=CCNC(=O)[N-]CF           1476.3
benzyl          C=CCNC(=O)NCc1ccccc1    C=CCNC(=O)[N-]Cc1ccccc1    1483.8
oxiranyl        C=CCNC(=O)NC1CO1        C=CCNC(=O)[N-]C1CO1        1465.5
methylsulfonyl  C=CCNC(=O)NS(C)(=O)=O   C=CCNC(=O)[N-]S(C)(=O)=O   1387.5
4-fluorophenyl  C=CCNC(=O)Nc1ccc(F)cc1  C=CCNC(=O)[N-]c1ccc(F)cc1  1433.8
silyl           C=CCNC(=O)N[SiH3]       C=CCNC(=O)[N-][SiH3]       1466.1
ethyl           C=CCNC(=O)NCC           C=CCNC(=O)[N-]CC           1503.5
H               C=CCNC(N)=O             C=CCNC([NH-])=O            1509.2